Calculated conformers of CC(=O)Nc1cnc(Br)cc1N(C)C (isolated molecules, atoms numbered as in the SMILES, hydrogens last, machine-learned potential, ±0.004 eV)

conformer: shape, relative energy (eV)
1: C1-C2-N4-C5 177°; C2-N4-C5-C6 -15°; C10-C11-N12-C13 -21°, 0.000
2: C1-C2-N4-C5 -178°; C2-N4-C5-C6 -1°; C10-C11-N12-C13 -62°, 0.058
3: C1-C2-N4-C5 7°; C2-N4-C5-C6 -53°; C10-C11-N12-C13 -15°, 0.098